# Heats of reaction, computed (gas phase, 298.15 K, ±0.5 kcal/mol)

reaction: reaction enthalpy (kcal/mol), Gibbs energy of reaction (kcal/mol), log10 K
CCC(=S)CBr + C → CC + CC(=S)CBr: 2.2, 1.2, -0.9
CCC(=S)CBr + ClCl → CCC(=S)C(Cl)Br + Cl: -25.7, -24.8, 18.2
CCC(=S)CBr + N → CCC(=S)CN + Br: 4.6, 5.0, -3.7
CCC(=S)CBr + ClCl → CC(Cl)C(=S)CBr + Cl: -29.2, -28.2, 20.7
CSCN=C=N + ClCl → N=C=NCSCCl + Cl: -26.8, -26.0, 19.0
CSCN=C=N + ClCl → CSC(Cl)N=C=N + Cl: -27.3, -26.7, 19.6
CSCN=C=N + OO → CS(=O)CN=C=N + O: -53.5, -51.2, 37.6
COCC(N)(O)[SiH3] + C → CCOC + NC(O)[SiH3]: 8.5, 5.9, -4.4
COCC(N)(O)[SiH3] → COC=C(N)[SiH3] + O: 5.9, -6.1, 4.4
COCC(N)(O)[SiH3] + ClCl → COC(Cl)C(N)(O)[SiH3] + Cl: -32.8, -32.2, 23.6
COCC(N)(O)[SiH3] + C → CC(N)(O)[SiH3] + COC: 7.2, 5.5, -4.0
NC1CCC([N+](=O)[O-])C1 + ClCl → NC1CC(Cl)C([N+](=O)[O-])C1 + Cl: -27.6, -27.0, 19.8
NC1CCC([N+](=O)[O-])C1 + 3 [H][H] → NC1CCC(N)C1 + 2 O: -100.7, -97.1, 71.2
NC1CCC([N+](=O)[O-])C1 + ClCl → NC1CC([N+](=O)[O-])CC1Cl + Cl: -30.5, -29.4, 21.6
CC(=O)NC=CC=C=O + Br → CC(=O)NC(Br)CC=C=O: -12.4, -1.4, 1.1
CC(=O)NC=CC=C=O + [H][H] → CC(=O)NCCC=C=O: -23.4, -14.8, 10.8
CC(=O)NC=CC=C=O + C=C → CC(=O)NC1C=CC(=O)CC1: -45.7, -31.2, 22.9
CC(=O)NC=CC=C=O + BrBr → CC(=O)NC(Br)C(Br)C=C=O: -24.1, -11.9, 8.7
OCC1CC(S)CO1 + C → CC1CC(S)CO1 + CO: 7.1, 4.8, -3.6
OCC1CC(S)CO1 + ClCl → OCC1OCC(S)C1Cl + Cl: -29.0, -28.1, 20.6
OCC1CC(S)CO1 → C=C1CC(S)CO1 + O: 5.0, -6.1, 4.5
OCC1CC(S)CO1 → O=CC1CC(S)CO1 + [H][H]: 20.4, 11.8, -8.6
C=CC1(C=C)CC1Cl → C=CC1(C=C)C=C1 + Cl: 36.3, 25.3, -18.5
C=CC1(C=C)CC1Cl + C → C=C + C=CC1(C)CC1Cl: 3.8, 3.0, -2.2
C=CC1(C=C)CC1Cl + [H][H] → C=CC1(CC)CC1Cl: -31.6, -22.8, 16.7
C=CC1(C=C)CC1Cl + O → C=CC1(C=C)CC1O + Cl: 3.3, 4.0, -2.9
O=C=CCCO + C → CC=C=O + CCO: 3.9, 1.7, -1.2
O=C=CCCO + ClCl → O=C=CCC(O)Cl + Cl: -33.7, -33.3, 24.4
O=C=CCCO + ClCl → O=C=CC(Cl)CO + Cl: -30.6, -30.0, 22.0
O=C=CCCO + C → C=C=O + CCCO: 2.3, 1.0, -0.8